Isomers of C7H7FO2 (calculated, isolated molecules, 298.15 K, ±0.8 kJ/mol):

isomer	enthalpy above the lowest of these (kJ/mol)
C#CC[C@H]1C(=O)OC[C@H]1F	0.0
C#CC[C@H]1C(=O)OC[C@@H]1F	3.5